# Computed geometry and vibrations (gas phase, Å, at the energy minimum)

## CN(C)[C@H]1CCS[C@H]2CN[C@@H]3CC[C@]321, C11H20N2S

34
C11H20N2S
C 0.755 2.009 1.416
N 0.580 0.579 1.638
C 1.513 0.149 2.665
C 0.707 -0.108 0.352
C 1.108 -1.601 0.487
C 1.350 -2.391 -0.816
S 0.035 -2.362 -2.086
C -0.050 -0.581 -1.890
C -0.700 0.429 -2.866
N -0.957 1.623 -1.981
C -1.582 0.860 -0.898
C -2.224 0.842 0.505
C -1.750 -0.663 0.474
C -0.587 -0.195 -0.494
H 0.133 2.342 0.588
H 0.477 2.560 2.314
H 1.799 2.254 1.166
H 2.567 0.238 2.355
H 1.323 -0.879 2.963
H 1.371 0.782 3.540
H 1.491 0.401 -0.229
H 0.345 -2.112 1.076
H 2.045 -1.675 1.042
H 1.512 -3.438 -0.563
H 2.255 -2.023 -1.302
H 1.000 -0.287 -1.902
H -0.024 0.686 -3.677
H -1.637 0.047 -3.285
H -1.615 2.235 -2.451
H -2.344 0.246 -1.413
H -1.699 1.380 1.286
H -3.293 1.033 0.548
H -2.476 -1.322 0.005
H -1.427 -1.057 1.432

Vibrational wavenumbers, cm⁻¹: 80, 124, 128, 164, 197, 234, 250, 276, 298, 307, 327, 339, 368, 403, 429, 447, 454, 506, 528, 587, 597, 651, 673, 716, 797, 813, 829, 865, 888, 916, 937, 953, 973, 991, 1011, 1026, 1049, 1058, 1070, 1079, 1098, 1109, 1125, 1138, 1163, 1175, 1189, 1202, 1205, 1214, 1224, 1242, 1246, 1254, 1265, 1306, 1316, 1330, 1343, 1356, 1362, 1394, 1401, 1438, 1444, 1469, 1471, 1477, 1486, 1499, 1504, 1510, 1513, 1514, 1524, 1599, 2852, 2929, 2934, 2947, 2999, 3036, 3042, 3048, 3074, 3082, 3084, 3093, 3096, 3109, 3119, 3131, 3133, 3158, 3186, 3496
Zero-point energy: 191.5 kcal/mol
Entropy at 298.15 K (vibrations below 60 cm^-1 counted as 60): 456.9 J/(mol K)
Rotational constants (GHz): 0.820, 0.617, 0.444

## CN(C)[C@H]1CCS[C@@H]2CN[C@H]3CC[C@]231, C11H20N2S

34
C11H20N2S
C -1.405 -1.292 1.508
N -1.027 0.086 1.233
C -2.051 0.959 1.785
C -0.820 0.259 -0.207
C -0.879 1.729 -0.704
C 0.213 2.714 -0.255
S 1.925 2.212 -0.647
C 1.592 0.603 0.073
C 2.652 -0.424 0.566
N 1.932 -1.740 0.651
C 1.203 -1.587 -0.610
C 0.203 -2.154 -1.638
C 0.283 -0.682 -2.207
C 0.561 -0.219 -0.718
H -1.453 -1.452 2.584
H -0.679 -1.983 1.087
H -2.387 -1.540 1.076
H -3.021 0.847 1.276
H -2.193 0.707 2.835
H -1.749 2.002 1.729
H -1.631 -0.265 -0.739
H -1.845 2.167 -0.447
H -0.849 1.678 -1.793
H 0.047 3.670 -0.749
H 0.169 2.880 0.822
H 1.061 0.847 0.995
H 3.049 -0.145 1.539
H 3.483 -0.547 -0.128
H 1.298 -1.685 1.442
H 2.062 -1.468 -1.283
H -0.793 -2.362 -1.251
H 0.538 -2.967 -2.278
H -0.619 -0.290 -2.670
H 1.130 -0.559 -2.878

Vibrational wavenumbers, cm⁻¹: 81, 118, 126, 162, 209, 227, 256, 281, 286, 309, 331, 359, 378, 405, 418, 452, 474, 502, 554, 582, 618, 668, 682, 689, 818, 826, 831, 862, 895, 899, 925, 948, 964, 974, 989, 1031, 1034, 1059, 1066, 1067, 1089, 1108, 1123, 1130, 1150, 1173, 1188, 1203, 1209, 1224, 1234, 1241, 1250, 1256, 1286, 1302, 1318, 1334, 1340, 1351, 1377, 1397, 1407, 1425, 1442, 1471, 1473, 1483, 1492, 1498, 1505, 1506, 1511, 1513, 1527, 1615, 2923, 2938, 2943, 2960, 3031, 3046, 3051, 3064, 3076, 3080, 3083, 3085, 3091, 3108, 3129, 3133, 3136, 3143, 3148, 3491
Zero-point energy: 191.8 kcal/mol
Entropy at 298.15 K (vibrations below 60 cm^-1 counted as 60): 455.7 J/(mol K)
Rotational constants (GHz): 0.711, 0.692, 0.503

## CN(C)[C@H]1CCS[C@H]2OC[C@@H]2S1, C8H15NOS2

27
C8H15NOS2
C 1.797 -1.639 -0.546
N 2.121 -0.352 0.046
C 2.857 -0.540 1.285
C 0.991 0.529 0.218
C 0.467 1.004 -1.139
C -0.594 2.116 -1.118
S -2.269 1.608 -1.612
C -2.569 0.747 -0.068
O -3.734 -0.084 -0.010
C -2.983 -1.056 0.768
C -1.671 -0.442 0.265
S -0.312 -0.151 1.385
H 2.722 -2.191 -0.700
H 1.138 -2.235 0.099
H 1.321 -1.509 -1.514
H 2.278 -1.094 2.036
H 3.131 0.430 1.699
H 3.769 -1.095 1.076
H 1.357 1.400 0.764
H 0.095 0.169 -1.729
H 1.355 1.370 -1.656
H -0.654 2.589 -0.135
H -0.330 2.894 -1.831
H -2.573 1.477 0.748
H -3.208 -2.077 0.473
H -3.153 -0.913 1.836
H -1.348 -0.951 -0.640

Vibrational wavenumbers, cm⁻¹: 32, 91, 126, 152, 195, 201, 231, 239, 254, 262, 282, 306, 342, 399, 417, 446, 481, 518, 604, 623, 692, 770, 818, 879, 913, 947, 965, 1007, 1029, 1032, 1045, 1053, 1070, 1102, 1118, 1122, 1170, 1184, 1187, 1194, 1209, 1237, 1276, 1286, 1295, 1308, 1320, 1334, 1346, 1360, 1399, 1440, 1464, 1470, 1491, 1500, 1505, 1512, 1522, 1526, 2972, 2977, 3012, 3043, 3048, 3054, 3062, 3080, 3091, 3105, 3115, 3118, 3125, 3136, 3137
Zero-point energy: 143.5 kcal/mol
Entropy at 298.15 K (vibrations below 60 cm^-1 counted as 60): 459.9 J/(mol K)
Rotational constants (GHz): 1.208, 0.519, 0.419

## CN(C)[C@H]1CCS[C@@H]2OC[C@H]2S1, C8H15NOS2

27
C8H15NOS2
C -1.235 0.405 -2.507
N 0.176 0.330 -2.159
C 0.846 -0.710 -2.920
C 0.444 0.254 -0.747
C -0.036 1.516 -0.019
C 0.746 1.854 1.263
S -0.089 1.551 2.846
C -0.683 -0.120 2.517
O -0.607 -1.024 3.633
C -0.175 -2.080 2.741
C 0.205 -1.040 1.680
S -0.237 -1.329 -0.024
H -1.316 0.594 -3.576
H -1.713 1.227 -1.980
H -1.779 -0.519 -2.275
H 0.428 -1.708 -2.742
H 0.757 -0.482 -3.981
H 1.903 -0.729 -2.657
H 1.528 0.180 -0.635
H 0.116 2.328 -0.733
H -1.104 1.465 0.191
H 1.715 1.356 1.262
H 0.944 2.924 1.300
H -1.706 -0.086 2.137
H 0.627 -2.676 3.168
H -1.013 -2.713 2.444
H 1.256 -0.769 1.774

Vibrational wavenumbers, cm⁻¹: 38, 68, 101, 154, 160, 212, 228, 230, 245, 254, 289, 304, 343, 390, 416, 420, 468, 507, 602, 664, 694, 777, 824, 893, 903, 953, 970, 998, 1023, 1029, 1034, 1055, 1072, 1107, 1116, 1125, 1173, 1176, 1187, 1190, 1204, 1243, 1273, 1288, 1297, 1313, 1324, 1329, 1350, 1351, 1399, 1447, 1474, 1483, 1490, 1492, 1505, 1507, 1522, 1523, 2981, 2986, 3040, 3042, 3044, 3046, 3054, 3080, 3085, 3090, 3101, 3108, 3125, 3130, 3138
Zero-point energy: 143.3 kcal/mol
Entropy at 298.15 K (vibrations below 60 cm^-1 counted as 60): 466.4 J/(mol K)
Rotational constants (GHz): 1.243, 0.504, 0.399

## CN(C)[C@H]1CCSC[C@H](CO)c2ccoc21, C12H19NO2S

35
C12H19NO2S
C 2.042 -1.059 -1.176
N 0.902 -1.532 -0.404
C 1.007 -2.975 -0.247
C -0.356 -1.148 -1.050
C -1.580 -1.732 -0.331
C -1.690 -1.430 1.165
S -2.483 0.155 1.567
C -1.101 1.197 2.088
C 0.110 1.222 1.150
C 1.056 2.339 1.577
O 2.250 2.359 0.818
C -0.282 1.364 -0.285
C -0.619 2.562 -1.005
C -0.968 2.168 -2.254
O -0.875 0.818 -2.372
C -0.458 0.342 -1.163
H 2.068 -1.501 -2.184
H 2.007 0.023 -1.273
H 2.961 -1.325 -0.657
H 1.996 -3.210 0.140
H 0.876 -3.509 -1.201
H 0.274 -3.348 0.463
H -0.381 -1.535 -2.084
H -2.470 -1.359 -0.839
H -1.578 -2.815 -0.468
H -0.716 -1.471 1.651
H -2.317 -2.189 1.631
H -1.548 2.192 2.160
H -0.779 0.907 3.089
H 0.646 0.276 1.247
H 1.359 2.195 2.613
H 0.540 3.305 1.515
H 1.999 2.441 -0.107
H -0.610 3.575 -0.641
H -1.284 2.697 -3.133

Vibrational wavenumbers, cm⁻¹: 61, 63, 82, 96, 111, 117, 165, 196, 217, 225, 234, 270, 274, 295, 329, 338, 362, 384, 389, 437, 464, 487, 540, 573, 621, 650, 673, 719, 752, 754, 775, 843, 862, 868, 893, 907, 941, 979, 998, 1034, 1057, 1064, 1070, 1082, 1092, 1100, 1121, 1128, 1155, 1170, 1190, 1201, 1213, 1226, 1246, 1257, 1270, 1297, 1299, 1315, 1344, 1346, 1381, 1384, 1395, 1397, 1429, 1441, 1461, 1466, 1471, 1476, 1485, 1497, 1500, 1512, 1517, 1522, 1544, 1665, 2916, 2940, 2948, 2994, 3032, 3046, 3060, 3067, 3087, 3088, 3092, 3094, 3099, 3114, 3134, 3142, 3246, 3288, 3807
Zero-point energy: 188.7 kcal/mol
Entropy at 298.15 K (vibrations below 60 cm^-1 counted as 60): 526.9 J/(mol K)
Rotational constants (GHz): 0.524, 0.468, 0.401

## CN(C)[C@H]1CCSC[C@@H](CO)c2ccoc21, C12H19NO2S

35
C12H19NO2S
C -3.162 -1.869 0.361
N -2.459 -0.623 0.624
C -2.193 -0.519 2.050
C -1.210 -0.538 -0.131
C -1.432 -0.706 -1.639
C -0.196 -0.400 -2.478
S 1.257 -1.424 -2.087
C 2.353 -0.308 -1.179
C 1.935 0.052 0.252
C 3.130 0.599 1.018
O 4.094 -0.438 1.116
C 0.807 1.039 0.267
C 0.892 2.475 0.302
C -0.377 2.932 0.184
O -1.250 1.899 0.066
C -0.515 0.753 0.128
H -3.513 -1.907 -0.667
H -4.031 -1.922 1.013
H -2.533 -2.753 0.551
H -1.704 0.427 2.273
H -1.550 -1.337 2.413
H -3.135 -0.556 2.593
H -0.511 -1.331 0.188
H -1.741 -1.731 -1.845
H -2.245 -0.043 -1.946
H -0.422 -0.593 -3.526
H 0.099 0.646 -2.395
H 2.503 0.600 -1.767
H 3.298 -0.849 -1.147
H 1.624 -0.868 0.753
H 3.547 1.463 0.490
H 2.805 0.927 2.009
H 4.868 -0.094 1.565
H 1.774 3.083 0.409
H -0.808 3.916 0.180

Vibrational wavenumbers, cm⁻¹: 55, 68, 82, 97, 118, 134, 162, 183, 205, 232, 249, 254, 259, 279, 287, 318, 341, 368, 417, 438, 458, 474, 521, 544, 644, 656, 692, 719, 733, 758, 773, 810, 859, 897, 905, 920, 935, 982, 1004, 1024, 1059, 1069, 1070, 1084, 1095, 1107, 1116, 1126, 1156, 1180, 1191, 1203, 1220, 1235, 1256, 1260, 1281, 1292, 1300, 1305, 1312, 1335, 1349, 1360, 1376, 1392, 1442, 1449, 1455, 1461, 1467, 1472, 1486, 1497, 1500, 1512, 1519, 1525, 1550, 1666, 2930, 2933, 2939, 2998, 3035, 3037, 3043, 3058, 3059, 3085, 3089, 3094, 3110, 3113, 3132, 3140, 3252, 3287, 3860
Zero-point energy: 188.4 kcal/mol
Entropy at 298.15 K (vibrations below 60 cm^-1 counted as 60): 529.5 J/(mol K)
Rotational constants (GHz): 0.605, 0.384, 0.321